Calculated positions (Å), relaxed positions (Å), forces (eV/Å, ±0.009) and work on the way back, half of force times distance (eV), distorted molecules. Atoms in the order of the SMILES, hydrogens last

**CC(=O)OC[C@@](N)(O)C(C)C**

atom x y z x0 y0 z0 Fx Fy Fz work
C1 3.107 -2.254 -1.401 3.109 -2.236 -1.402 1.325 3.332 0.964 0.031
C2 2.075 -1.115 -1.377 2.106 -1.125 -1.400 3.247 -0.636 -1.210 0.067
O3 2.365 0.014 -1.740 2.316 0.003 -1.779 -1.079 -0.564 0.497 0.020
O4 0.937 -1.609 -0.982 0.922 -1.549 -0.929 -2.509 1.858 0.633 0.091
C5 -0.140 -0.563 -0.923 -0.141 -0.584 -0.905 -0.813 -2.380 1.620 0.040
C6 -0.211 0.166 0.414 -0.183 0.154 0.431 1.198 -0.866 0.953 0.030
N7 -0.618 -0.782 1.456 -0.534 -0.788 1.459 0.672 -1.430 -3.440 0.027
O8 1.171 0.645 0.727 1.107 0.697 0.722 -2.142 -0.275 -0.117 0.062
C9 -1.232 1.307 0.340 -1.211 1.296 0.364 2.172 0.935 2.019 0.042
C10 -1.331 2.043 1.760 -1.330 2.002 1.711 -1.168 -2.431 -2.726 0.116
C11 -2.542 0.854 -0.079 -2.586 0.841 -0.115 -3.000 -2.877 -0.974 0.102
H12 2.823 -3.005 -2.023 2.782 -3.019 -2.084 -0.966 -2.098 -1.862 0.091
H13 3.175 -2.648 -0.413 3.174 -2.670 -0.407 0.180 -0.314 0.754 0.006
H14 4.093 -1.844 -1.724 4.074 -1.853 -1.710 -0.865 -0.341 0.335 0.012
H15 -1.087 -1.146 -1.015 -1.049 -1.160 -1.037 0.910 0.572 -0.382 0.017
H16 0.044 0.153 -1.655 -0.010 0.119 -1.727 0.126 0.841 -1.646 0.042
H17 -0.424 -0.354 2.284 -0.443 -0.343 2.364 0.507 1.292 2.971 0.121
H18 0.043 -1.577 1.382 0.133 -1.549 1.444 -0.627 0.577 0.175 -0.015
H19 1.422 1.060 -0.098 1.507 1.009 -0.098 0.661 0.246 -0.178 0.022
H20 -0.825 2.043 -0.372 -0.805 2.012 -0.358 -0.165 -0.132 0.118 0.001
H21 -1.879 1.401 2.434 -1.849 1.370 2.433 0.170 -0.074 0.382 0.004
H22 -0.376 2.297 2.034 -0.351 2.264 2.108 2.140 0.539 1.162 0.061
H23 -1.901 2.890 1.558 -1.913 2.915 1.603 -0.955 1.579 0.002 0.026
H24 -3.030 -0.022 0.535 -2.955 0.033 0.517 1.374 1.588 -0.879 0.103
H25 -2.579 0.502 -1.144 -2.574 0.493 -1.147 0.107 0.295 0.812 -0.002
H26 -3.264 1.637 -0.020 -3.292 1.669 -0.059 -0.500 0.762 0.017 0.019

Sum of the work: 1.136 eV. Energy above the relaxed shape: 1.147 eV

**C=CCC(=N)[S@@](C)=O**

atom x y z x0 y0 z0 Fx Fy Fz work
C1 -0.480 -2.362 0.135 -0.381 -2.471 -0.170 3.052 -13.582 -15.320 3.228
C2 -1.077 -1.481 -0.236 -0.990 -1.325 -0.464 -10.670 18.983 -8.843 2.025
C3 -1.301 -0.239 0.712 -1.260 -0.235 0.533 10.099 0.258 -4.566 0.616
C4 -0.560 1.053 0.204 -0.724 1.089 0.065 -13.263 -0.652 -7.940 1.628
N5 -1.340 1.868 -0.852 -1.273 1.802 -0.816 4.143 -2.380 4.615 0.300
S6 0.724 1.557 0.850 0.793 1.741 0.860 8.751 6.711 0.876 0.924
C7 1.800 0.527 -0.098 1.902 0.515 0.148 3.656 -1.652 22.087 2.913
O8 1.103 2.942 0.216 1.043 3.019 0.150 -1.205 -2.008 1.726 -0.098
H9 -0.163 -3.276 -0.916 -0.221 -3.229 -0.923 -0.925 2.220 3.332 0.067
H10 -0.131 -2.597 0.844 -0.037 -2.687 0.834 8.281 -5.390 17.231 0.546
H11 -1.479 -1.115 -1.383 -1.331 -1.130 -1.473 1.189 -1.686 3.197 -0.043
H12 -0.832 -0.544 1.540 -0.835 -0.498 1.504 1.173 -0.774 3.730 -0.087
H13 -2.206 -0.252 0.719 -2.337 -0.112 0.662 -10.581 1.396 0.809 0.768
H14 -0.735 2.748 -0.952 -0.711 2.653 -0.956 -0.599 -1.303 0.204 0.054
H15 1.535 -0.415 0.389 1.632 -0.477 0.506 0.117 -0.691 -0.779 -0.018
H16 2.899 0.651 0.418 2.904 0.777 0.476 -2.550 0.207 -1.650 -0.041
H17 1.794 0.512 -0.931 1.825 0.569 -0.936 -0.667 0.347 -18.705 0.046

Sum of the work: 12.827 eV. Energy above the relaxed shape: 11.943 eV

**C/N=C(/CCO)Cc1ccc(C(F)(F)F)cc1**

atom x y z x0 y0 z0 Fx Fy Fz work
C1 -2.180 -1.214 2.063 -2.182 -1.214 2.114 -0.534 -0.768 2.803 0.072
N2 -1.899 0.186 1.951 -1.859 0.193 1.956 0.713 0.297 -1.932 0.010
C3 -1.588 0.627 0.768 -1.580 0.677 0.810 -0.075 2.119 2.845 0.112
C4 -1.214 2.120 0.697 -1.224 2.138 0.699 -0.723 -0.199 0.303 0.002
C5 -0.891 2.806 2.025 -0.944 2.813 2.029 -2.234 0.621 -0.650 0.060
O6 -2.041 2.874 2.858 -2.084 2.859 2.859 -0.250 -0.181 0.156 0.007
C7 -1.545 -0.094 -0.512 -1.555 -0.082 -0.499 -0.409 0.620 0.637 0.010
C8 -0.184 -0.455 -0.872 -0.152 -0.459 -0.919 3.784 -1.128 -2.308 0.117
C9 0.852 -0.877 0.043 0.804 -0.840 0.019 -3.256 1.506 -0.404 0.111
C10 2.113 -1.181 -0.337 2.084 -1.209 -0.378 -0.215 -0.363 -2.321 0.056
C11 2.401 -1.199 -1.710 2.418 -1.195 -1.725 -0.018 0.393 -0.360 0.003
C12 3.754 -1.609 -2.163 3.781 -1.623 -2.179 0.875 -0.345 -0.761 0.020
F13 3.783 -2.874 -2.630 3.770 -2.875 -2.662 -0.405 0.220 -0.384 0.009
F14 4.219 -0.802 -3.150 4.247 -0.839 -3.157 -0.339 -0.415 0.215 0.002
F15 4.677 -1.604 -1.217 4.674 -1.598 -1.185 0.209 0.423 0.787 0.014
C16 1.477 -0.814 -2.694 1.476 -0.813 -2.676 -0.816 0.061 2.266 0.021
C17 0.195 -0.436 -2.259 0.202 -0.446 -2.270 -0.233 -0.160 0.891 -0.005
H18 -1.767 -1.870 1.328 -1.755 -1.865 1.348 0.305 -0.304 -0.658 -0.006
H19 -3.272 -1.342 2.113 -3.265 -1.338 2.115 0.272 -0.131 -0.092 0.001
H20 -1.794 -1.575 3.087 -1.816 -1.541 3.084 -0.527 0.519 -1.504 0.017
H21 -2.055 2.667 0.227 -2.048 2.652 0.194 0.366 -0.240 0.093 0.002
H22 -0.362 2.209 0.054 -0.352 2.229 0.043 0.570 0.097 -0.637 0.007
H23 -0.632 3.851 1.875 -0.639 3.843 1.857 0.245 -0.088 -0.287 0.002
H24 -0.128 2.328 2.544 -0.119 2.296 2.529 1.625 -0.988 0.748 0.018
H25 -2.314 1.958 3.020 -2.308 1.932 3.009 0.207 0.203 -0.139 -0.001
H26 -2.154 -0.941 -0.412 -2.173 -0.977 -0.442 -0.884 -1.362 -0.193 0.036
H27 -1.985 0.553 -1.252 -1.993 0.556 -1.268 -0.084 0.168 -0.446 0.004
H28 0.542 -0.828 1.061 0.556 -0.837 1.072 0.242 -0.223 0.845 0.007
H29 2.838 -1.503 0.337 2.820 -1.498 0.358 1.047 -0.288 1.074 0.001
H30 1.713 -0.781 -3.722 1.742 -0.793 -3.722 0.364 -0.071 -0.817 0.006
H31 -0.547 -0.147 -3.005 -0.527 -0.141 -3.009 0.177 0.010 0.232 0.001

Sum of the work: 0.716 eV. Energy above the relaxed shape: 0.717 eV

**C[C@@H](CCCO)OP(=O)(O)O**

atom x y z x0 y0 z0 Fx Fy Fz work
C1 0.085 0.894 -2.457 0.108 0.864 -2.468 1.127 -1.308 -0.064 0.033
C2 -0.033 0.369 -1.027 -0.052 0.375 -1.047 -1.521 -0.215 -0.504 0.019
C3 -1.279 -0.573 -0.865 -1.259 -0.529 -0.880 -0.374 2.344 -0.853 0.054
C4 -1.482 -1.129 0.514 -1.494 -1.091 0.519 -1.612 2.000 0.057 0.048
C5 -1.734 -0.062 1.590 -1.709 -0.057 1.617 1.275 -0.933 1.213 0.030
O6 -0.502 0.526 2.089 -0.496 0.529 2.086 -0.541 0.068 -0.338 -0.001
O7 1.151 -0.404 -0.720 1.148 -0.365 -0.720 -0.272 0.782 0.056 0.016
P8 1.990 -0.122 0.570 2.014 -0.135 0.563 1.883 -0.660 0.282 0.026
O9 1.755 -1.032 1.700 1.756 -1.045 1.684 -0.186 0.175 -0.221 0.001
O10 3.485 -0.258 -0.016 3.465 -0.243 -0.032 -1.496 0.555 -0.184 0.021
O11 1.886 1.407 0.947 1.875 1.393 0.927 -0.311 -0.176 -0.238 0.005
H12 0.985 1.504 -2.562 0.983 1.505 -2.552 -0.248 0.200 0.126 0.001
H13 -0.795 1.434 -2.765 -0.771 1.430 -2.771 -0.247 0.189 -0.024 -0.003
H14 0.261 0.029 -3.129 0.230 0.017 -3.142 -0.358 0.447 0.259 0.001
H15 -0.153 1.243 -0.375 -0.128 1.227 -0.373 0.315 -0.433 0.153 0.008
H16 -1.171 -1.356 -1.596 -1.159 -1.356 -1.587 -0.028 -0.368 -0.296 -0.002
H17 -2.207 0.069 -1.176 -2.135 0.048 -1.189 1.547 -1.127 0.504 0.064
H18 -2.375 -1.723 0.514 -2.384 -1.724 0.479 -0.420 -0.613 -0.118 0.004
H19 -0.680 -1.715 0.816 -0.665 -1.741 0.806 1.490 -1.213 0.541 0.024
H20 -2.214 -0.558 2.457 -2.228 -0.520 2.458 -0.001 0.337 -0.446 0.006
H21 -2.325 0.770 1.280 -2.327 0.767 1.260 -0.529 0.391 -0.414 0.004
H22 0.093 -0.201 2.309 0.108 -0.194 2.317 0.141 -0.164 0.088 0.001
H23 4.054 -0.701 0.601 4.055 -0.674 0.591 0.254 -0.272 0.470 -0.006
H24 1.062 1.533 1.456 1.066 1.516 1.450 0.113 -0.009 -0.050 0.000

Sum of the work: 0.354 eV. Energy above the relaxed shape: 0.361 eV